Isomers (computed, gas phase, 298.15 K)

C14H21N5O4S (±0.3 kcal/mol):

isomer: ΔH relative to the lowest isomer listed (kcal/mol)
- CS[C@H]1C[C@H](Nc2nnn[nH]2)[C@@]2(C(=O)O)COC[C@@H]3[C@H](O)CC[C@@]132: 0.0
- CS[C@H]1C[C@H](Nc2nnn[nH]2)[C@@]2(C(=O)O)COC[C@@H]3[C@@H](O)CC[C@@]132: 1.1
- CS[C@H]1C[C@@H](Nc2nnn[nH]2)[C@]2(C(=O)O)COC[C@@H]3[C@@H](O)CC[C@]132: 7.1
- CS[C@H]1C[C@@H](Nc2nnn[nH]2)[C@]2(C(=O)O)COC[C@H]3[C@H](O)CC[C@]312: 38.9

C9H10BNO2S (±0.6 kcal/mol):

- CS(=O)(=O)CBc1ccc(C#N)cc1: 0.0
- CS(=O)(=O)BCc1ccc(C#N)cc1: 6.0

C3H6O3S (±0.17 kcal/mol):

- C[S@](=O)[C@H]1COO1: 0.0
- C[S@](=O)[C@@H]1COO1: 0.5